Calculated heats of reaction (isolated molecules, 298.15 K, ±3 kJ/mol):

reaction: type, reaction enthalpy (kJ/mol)
CC(C)(C)C=CC=CS(C)(=O)=O + Br -> CC(C)(C)C=CCC(Br)S(C)(=O)=O: addition of hydrogen bromide to the C=C bond, -42